# Reaction energies, computed (isolated molecules, 298.15 K, ±0.03 eV)

reaction	type	ΔH (eV)
C#CCNC(C(=O)O)C(C)C + ClCl = C#CCNC(C(=O)O)C(C)CCl + Cl	chlorination of a saturated carbon	-1.215
C#CCNC(C(=O)O)C(C)C + [H][H] = C=CCNC(C(=O)O)C(C)C	hydrogenation of the C#C bond to C=C	-1.794
C#CCNC(C(=O)O)C(C)C + C = C#CCNC(CC)C(=O)O + CC	exchange of groups with methane	0.190
C#CCNC(C(=O)O)C(C)C + ClCl = C#CC(Cl)NC(C(=O)O)C(C)C + Cl	chlorination of a saturated carbon	-1.328
CS(=O)C(N)(O)Cc1ccc(F)cc1 = CS(=O)C(N)=Cc1ccc(F)cc1 + O	loss of water	0.525
CS(=O)C(N)(O)Cc1ccc(F)cc1 + C = CS(=O)C(C)(N)O + Cc1ccc(F)cc1	exchange of groups with methane	0.136
CS(=O)C(N)(O)Cc1ccc(F)cc1 + ClCl = CS(=O)C(N)(O)Cc1ccc(F)cc1Cl + Cl	chlorination of the aromatic ring	-1.152
CS(=O)C(N)(O)Cc1ccc(F)cc1 + ClCl = CS(=O)C(N)(O)C(Cl)c1ccc(F)cc1 + Cl	chlorination of a saturated carbon	-1.138
O=C(O)C1(CO)CCCNCC1 + ClCl = O=C(O)C1(CO)CCNCCC1Cl + Cl	chlorination of a saturated carbon	-1.041
O=C(O)C1(CO)CCCNCC1 + C = CC1(CO)CCCNCC1 + O=CO	exchange of groups with methane	0.536
O=C(O)C1(CO)CCCNCC1 = O=CC1(C(=O)O)CCCNCC1 + [H][H]	loss of hydrogen from the alcohol	0.984
O=C(O)C1(CO)CCCNCC1 + C = CC1(C(=O)O)CCCNCC1 + CO	exchange of groups with methane	0.435
C(=CC1CCC1)c1ccccc1 + ClCl = ClC1CCC1C=Cc1ccccc1 + Cl	chlorination of a saturated carbon	-1.409
C(=CC1CCC1)c1ccccc1 + [H][H] = CCC(C)C=Cc1ccccc1	opening of the four-membered ring with hydrogen	-1.528
C(=CC1CCC1)c1ccccc1 + BrBr = BrC(c1ccccc1)C(Br)C1CCC1	addition of bromine to the C=C bond	-1.143
C(=CC1CCC1)c1ccccc1 + Br = BrC(Cc1ccccc1)C1CCC1	addition of hydrogen bromide to the C=C bond	-0.700
CC(=O)Oc1cccc(CCCl)c1 + O[N+](=O)[O-] = CC(=O)Oc1cc(CCCl)ccc1[N+](=O)[O-] + O	nitration of the aromatic ring with nitric acid	-1.133
CC(=O)Oc1cccc(CCCl)c1 + ClCl = CC(=O)Oc1cc(CCCl)ccc1Cl + Cl	chlorination of the aromatic ring	-1.216
CC(=O)Oc1cccc(CCCl)c1 + ClCl = CC(=O)Oc1cccc(CCCl)c1Cl + Cl	chlorination of the aromatic ring	-1.243
CC(=O)Oc1cccc(CCCl)c1 + C = CCc1cccc(OC(C)=O)c1 + CCl	exchange of groups with methane	0.208
CCOC=CC1CC(Nc2ncsn2)CN1 + O = CCOCC(O)C1CC(Nc2ncsn2)CN1	addition of water to the C=C bond	-0.260
CCOC=CC1CC(Nc2ncsn2)CN1 + O[N+](=O)[O-] = CCOC=CC1CC(Nc2nsc([N+](=O)[O-])n2)CN1 + O	nitration of the aromatic ring with nitric acid	-0.940
CCOC=CC1CC(Nc2ncsn2)CN1 + C = CC + COC=CC1CC(Nc2ncsn2)CN1	exchange of groups with methane	0.299
CCOC=CC1CC(Nc2ncsn2)CN1 + BrBr = CCOC(Br)C(Br)C1CC(Nc2ncsn2)CN1	addition of bromine to the C=C bond	-1.203
C=CC=CC(=O)c1ccc(Cl)cc1 + C=C = O=C(c1ccc(Cl)cc1)C1C=CCCC1	Diels-Alder reaction with ethylene	-1.637
C=CC=CC(=O)c1ccc(Cl)cc1 + C=CC=C = C=CC1CC=CCC1C(=O)c1ccc(Cl)cc1	Diels-Alder reaction with 1,3-butadiene	-1.468
C=CC=CC(=O)c1ccc(Cl)cc1 + C#N = C=CC=CC(O)(C#N)c1ccc(Cl)cc1	addition of hydrogen cyanide to the carbonyl group	-0.242
C=CC=CC(=O)c1ccc(Cl)cc1 + CO = C=CC=CC(O)(OC)c1ccc(Cl)cc1	addition of methanol to the carbonyl group	-0.249
C=CC=C(C(=C)C)C(=O)O + Cl = C=CC(Cl)C(C(=C)C)C(=O)O	addition of hydrogen chloride to the C=C bond	-0.275
C=CC=C(C(=C)C)C(=O)O + BrBr = C=C(C)C(=CC(Br)CBr)C(=O)O	addition of bromine to the C=C bond	-1.002
C=CC=C(C(=C)C)C(=O)O + ClCl = C=CC=C(C(=C)CCl)C(=O)O + Cl	chlorination of a saturated carbon	-1.221
C=CC=C(C(=C)C)C(=O)O + C=C = C=CC1CCCC(C)=C1C(=O)O	Diels-Alder reaction with ethylene	-1.639